# Proton affinities (computed, gas phase, 298.15 K, ±0.5 kcal/mol)

## COc1ccc(C=O)cc1

{"ion_formed": "COc1ccc(C=[OH+])cc1", "atom": "O", "proton_affinity_kcal_per_mol": 210.0}
{"ion_formed": "C[OH+]c1ccc(C=O)cc1", "atom": "O", "proton_affinity_kcal_per_mol": 180.5}

## COC(=O)c1cccnc1CN

{"ion_formed": "COC(=O)c1ccc[nH+]c1CN", "atom": "N", "proton_affinity_kcal_per_mol": 234.6}
{"ion_formed": "COC(=O)c1cccnc1C[NH3+]", "atom": "N", "proton_affinity_kcal_per_mol": 231.9}

## C=CCN(C)C(=O)CNC(C)=O

{"ion_formed": "C=CCN(C)C(=[OH+])CNC(C)=O", "atom": "O", "proton_affinity_kcal_per_mol": 227.2}

## CCc1cc(CO)on1

{"ion_formed": "CCc1cc(CO)o[nH+]1", "atom": "N", "proton_affinity_kcal_per_mol": 214.1}
{"ion_formed": "CCc1cc(C[OH2+])on1", "atom": "O", "proton_affinity_kcal_per_mol": 183.1}